Conformers (calculated, gas phase, atoms numbered as in the SMILES, hydrogens last, from a machine-learned potential, ±0.004 eV):

**CC(=O)c1cnnc(Cc2nncnc2COc2conn2)n1**

conformer: shape | ΔE (eV)
1: C1-C2-C4-C5 -167°; N7-C8-C9-C10 15°; C8-C9-C10-N11 -128°; N14-C15-C16-O17 -147°; C15-C16-O17-C18 -155° | 0.000
2: C1-C2-C4-C5 179°; N7-C8-C9-C10 -37°; C8-C9-C10-N11 -91°; N14-C15-C16-O17 -120°; C15-C16-O17-C18 72° | 0.057
3: C1-C2-C4-C5 -177°; N7-C8-C9-C10 -145°; C8-C9-C10-N11 100°; N14-C15-C16-O17 53°; C15-C16-O17-C18 67° | 0.100
4: C1-C2-C4-C5 177°; N7-C8-C9-C10 -64°; C8-C9-C10-N11 -90°; N14-C15-C16-O17 -125°; C15-C16-O17-C18 -176° | 0.110
5: C1-C2-C4-C5 178°; N7-C8-C9-C10 -62°; C8-C9-C10-N11 -86°; N14-C15-C16-O17 -115°; C15-C16-O17-C18 -179° | 0.116

**CN1CCCc2c1cccc2S(C)(=O)=O**

conformer: shape; ΔE (eV)
1: C10-C11-S12-C13 -101°; 0.000
2: C10-C11-S12-C13 110°; 0.010
3: C10-C11-S12-C13 6°; 0.070

**N[C@]12CCC[C@H]1C[C@H](OCc1cnccn1)CC2**

conformer: shape | ΔE (eV)
1: H19-N1-C2-C3 -63°; C7-C8-O9-C10 76°; C8-O9-C10-C11 180°; O9-C10-C11-C12 0°; N1 on C2 axial; C3 on C2 equatorial; C5 on C6 axial; O9 on C8 equatorial | 0.000
2: H19-N1-C2-C3 60°; C7-C8-O9-C10 77°; C8-O9-C10-C11 178°; O9-C10-C11-C12 1°; N1 on C2 axial; C3 on C2 equatorial; C5 on C6 axial; O9 on C8 equatorial | 0.018
3: H19-N1-C2-C3 177°; C7-C8-O9-C10 158°; C8-O9-C10-C11 -77°; O9-C10-C11-C12 -20°; N1 on C2 axial; C3 on C2 equatorial; C5 on C6 axial; O9 on C8 equatorial | 0.020
4: H19-N1-C2-C3 179°; C7-C8-O9-C10 82°; C8-O9-C10-C11 -83°; O9-C10-C11-C12 -49°; N1 on C2 axial; C3 on C2 equatorial; C5 on C6 axial; O9 on C8 equatorial | 0.067
5: H19-N1-C2-C3 -64°; C7-C8-O9-C10 70°; C8-O9-C10-C11 63°; O9-C10-C11-C12 -105°; N1 on C2 axial; C3 on C2 equatorial; C5 on C6 axial; O9 on C8 equatorial | 0.080

**N[C@]12CCC[C@H]1C[C@@H](OCc1cnccn1)CC2**

1: H19-N1-C2-C3 -62°; C7-C8-O9-C10 -167°; C8-O9-C10-C11 173°; O9-C10-C11-C12 -4°; N1 on C2 axial; C3 on C2 equatorial; C5 on C6 axial; O9 on C8 axial | 0.000
2: H19-N1-C2-C3 -63°; C7-C8-O9-C10 -157°; C8-O9-C10-C11 77°; O9-C10-C11-C12 19°; N1 on C2 axial; C3 on C2 equatorial; C5 on C6 axial; O9 on C8 axial | 0.021
3: H19-N1-C2-C3 59°; C7-C8-O9-C10 -70°; C8-O9-C10-C11 -176°; O9-C10-C11-C12 1°; N1 on C2 axial; C3 on C2 equatorial; C5 on C6 axial; O9 on C8 axial | 0.045
4: H19-N1-C2-C3 58°; C7-C8-O9-C10 -76°; C8-O9-C10-C11 -75°; O9-C10-C11-C12 -24°; N1 on C2 axial; C3 on C2 equatorial; C5 on C6 axial; O9 on C8 axial | 0.072
5: H19-N1-C2-C3 -65°; C7-C8-O9-C10 -78°; C8-O9-C10-C11 -72°; O9-C10-C11-C12 110°; N1 on C2 axial; C3 on C2 equatorial; C5 on C6 axial; O9 on C8 axial | 0.106

**N[C@]12CCC[C@@H]1C[C@@H](OCc1cnccn1)CC2**

1: H19-N1-C2-C3 179°; C7-C8-O9-C10 -79°; C8-O9-C10-C11 -75°; O9-C10-C11-C12 -24°; N1 on C2 axial; C3 on C2 equatorial; C5 on C6 equatorial; O9 on C8 axial | 0.000
2: H19-N1-C2-C3 178°; C7-C8-O9-C10 -158°; C8-O9-C10-C11 75°; O9-C10-C11-C12 24°; N1 on C2 axial; C3 on C2 equatorial; C5 on C6 equatorial; O9 on C8 axial | 0.001
3: H19-N1-C2-C3 178°; C7-C8-O9-C10 -170°; C8-O9-C10-C11 -100°; O9-C10-C11-C12 -37°; N1 on C2 axial; C3 on C2 equatorial; C5 on C6 equatorial; O9 on C8 axial | 0.014
4: H19-N1-C2-C3 -68°; C7-C8-O9-C10 -78°; C8-O9-C10-C11 82°; O9-C10-C11-C12 -129°; N1 on C2 axial; C3 on C2 equatorial; C5 on C6 equatorial; O9 on C8 axial | 0.056
5: H19-N1-C2-C3 178°; C7-C8-O9-C10 -160°; C8-O9-C10-C11 70°; O9-C10-C11-C12 -108°; N1 on C2 axial; C3 on C2 equatorial; C5 on C6 equatorial; O9 on C8 axial | 0.084

**O=C(CCl)CC(=O)c1ccco1**

1: O1-C2-C3-Cl4 -150°; O1-C2-C5-C6 -125°; C2-C5-C6-O7 17°; C5-C6-C8-C9 -177° | 0.000
2: O1-C2-C3-Cl4 -148°; O1-C2-C5-C6 -123°; C2-C5-C6-O7 14°; C5-C6-C8-C9 -178° | 0.000
3: O1-C2-C3-Cl4 -148°; O1-C2-C5-C6 -126°; C2-C5-C6-O7 17°; C5-C6-C8-C9 1° | 0.053